Reaction thermochemistry, calculated (gas phase, 298.15 K, ±3 kJ/mol):

reaction,type,heat of reaction (kJ/mol),Gibbs energy of reaction (kJ/mol)
O=C(O)c1cnc(C(O)Cl)cn1 + Cl → O=C(O)c1cnc(CO)cn1 + ClCl,reverse of the chlorination of a saturated carbon,134.8,131.0